# Computed bond dissociation enthalpies of CCC(Br)OC (isolated molecules, 298.15 K, some bonds left out, from a machine-learned potential, ±1.8 kJ/mol)

bond: radicals formed | bond dissociation enthalpy (kJ/mol)
C-C: [CH3] (methyl radical) + [CH2]C(Br)OC | 369
C-C: [CH2]C (ethyl radical) + CO[CH]Br | 374
C-Br: CC[CH]OC + [Br] (bromine atom) | 297
C-O: CC[CH]Br + C[O] (methoxy radical) | 373
C-O: CCC([O])Br + [CH3] (methyl radical) | 356
C-H: [CH2]CC(Br)OC + [H] (hydrogen atom) | 426
C-H: CC[C](Br)OC + [H] (hydrogen atom) | 401
C-H: [CH2]OC(Br)CC + [H] (hydrogen atom) | 412